**Computed electron affinities of radicals (isolated molecules, 298.15 K, ±0.5 kcal/mol)**

| radical | anion | electron affinity (kcal/mol) |
| --- | --- | --- |
| [CH2]S(=O)C(=O)CC(=O)[Si](C)(C)C | [CH2-]S(=O)C(=O)CC(=O)[Si](C)(C)C | 54.0 |
| CS(=O)C(=O)[CH]C(=O)[Si](C)(C)C | CS(=O)C(=O)[CH-]C(=O)[Si](C)(C)C | 84.0 |
| [CH2]S(=O)C(=O)CC=O | [CH2-]S(=O)C(=O)CC=O | 56.5 |
| CS(=O)C(=O)[CH]C=O | CS(=O)C(=O)[CH-]C=O | 83.4 |
| CSC(=O)[CH]C(N)=O | CSC(=O)[CH-]C(N)=O | 67.0 |
| CSC(=O)CC([NH])=O | CSC(=O)CC([NH-])=O | 74.0 |